Computed conformers (gas phase, atoms numbered as in the SMILES, hydrogens last, machine-learned potential, ±0.4 kJ/mol):

CS(=O)(=O)/C=C/S

| conformer | shape | relative energy (kJ/mol) |
| --- | --- | --- |
| 1 | C1-S2-C5-C6 -112°; C5-C6-S7-H13 1° | 0.0 |
| 2 | C1-S2-C5-C6 -112°; C5-C6-S7-H13 -178° | 0.6 |
| 3 | C1-S2-C5-C6 -180°; C5-C6-S7-H13 -178° | 20.4 |

CS(=O)(=O)/C=C/c1ccc(C#N)cc1

| conformer | shape | relative energy (kJ/mol) |
| --- | --- | --- |
| 1 | C1-S2-C5-C6 -114°; C5-C6-C7-C8 -171° | 0.0 |
| 2 | C1-S2-C5-C6 114°; C5-C6-C7-C8 7° | 0.2 |

CS(=O)(=O)/C=C/c1ccc(N)cc1

| conformer | shape | relative energy (kJ/mol) |
| --- | --- | --- |
| 1 | C1-S2-C5-C6 111°; C5-C6-C7-C8 0°; C9-C10-N11-H21 -25° | 0.0 |
| 2 | C1-S2-C5-C6 111°; C5-C6-C7-C8 0°; C9-C10-N11-H21 159° | 0.3 |

CS(=O)(=O)/C=C\c1ccc(N)cc1

| conformer | shape | relative energy (kJ/mol) |
| --- | --- | --- |
| 1 | C1-S2-C5-C6 -54°; C5-C6-C7-C8 -29°; C9-C10-N11-H21 -158° | 0.0 |
| 2 | C1-S2-C5-C6 156°; C5-C6-C7-C8 -153°; C9-C10-N11-H21 159° | 6.6 |

CS(=O)(=O)O/C=C/N

| conformer | shape | relative energy (kJ/mol) |
| --- | --- | --- |
| 1 | C1-S2-O5-C6 75°; S2-O5-C6-C7 -125°; C6-C7-N8-H14 145° | 0.0 |
| 2 | C1-S2-O5-C6 -170°; S2-O5-C6-C7 -99°; C6-C7-N8-H14 -19° | 2.9 |
| 3 | C1-S2-O5-C6 -65°; S2-O5-C6-C7 -73°; C6-C7-N8-H14 150° | 5.4 |

C[S@](=O)/C=C\C(=O)O

| conformer | shape | relative energy (kJ/mol) |
| --- | --- | --- |
| 1 | C1-S2-C4-C5 -86°; C4-C5-C6-O7 10°; C5-C6-O8-H14 180° | 0.0 |
| 2 | C1-S2-C4-C5 80°; C4-C5-C6-O7 -157°; C5-C6-O8-H14 5°; hydrogen bond O8-H···O3 1.60 Å | 5.9 |
| 3 | C1-S2-C4-C5 110°; C4-C5-C6-O7 -177°; C5-C6-O8-H14 3°; hydrogen bond O8-H···O3 1.61 Å | 6.1 |
| 4 | C1-S2-C4-C5 -89°; C4-C5-C6-O7 -169°; C5-C6-O8-H14 -177° | 8.3 |
| 5 | C1-S2-C4-C5 94°; C4-C5-C6-O7 -71°; C5-C6-O8-H14 -180° | 18.4 |